Calculated positions (Å), relaxed molecules. Atoms in the order of the SMILES, hydrogens last

atom x y z
C1 2.252 1.254 -2.653
C2 1.592 0.509 -1.765
C3 0.747 -0.653 -2.209
O4 -0.454 -0.746 -1.441
C5 -1.322 0.276 -1.638
C6 -2.226 0.613 -0.708
C7 -2.338 -0.015 0.584
C8 -1.750 -1.094 1.184
C9 -2.296 -1.169 2.503
C10 -3.171 -0.139 2.609
O11 -3.214 0.574 1.455
C12 1.636 0.782 -0.292
C13 2.072 -0.396 0.560
C14 1.854 -0.241 2.042
O15 2.561 -1.393 0.079
H16 2.896 2.065 -2.341
H17 2.171 1.063 -3.714
H18 1.267 -1.589 -2.026
H19 0.507 -0.569 -3.272
H20 -1.252 0.792 -2.589
H21 -2.920 1.408 -0.934
H22 -1.036 -1.751 0.723
H23 -2.073 -1.895 3.264
H24 -3.815 0.204 3.397
H25 0.650 1.097 0.065
H26 2.318 1.611 -0.082
H27 2.376 -1.028 2.578
H28 2.187 0.738 2.382
H29 0.782 -0.308 2.244

Bonds of each atom but hydrogen, with their lengths:
C1: C2 1.334, H16 1.082, H17 1.081
C2: C1 1.334, C3 1.504, C12 1.499
C3: C2 1.504, O4 1.429, H18 1.086, H19 1.093
O4: C3 1.429, C5 1.355
C5: O4 1.355, C6 1.340, H20 1.084
C6: C5 1.340, C7 1.441, H21 1.079
C7: C6 1.441, C8 1.367, O11 1.369
C8: C7 1.367, C9 1.430, H22 1.074
C9: C8 1.430, C10 1.356, H23 1.075
C10: C9 1.356, O11 1.357, H24 1.074
O11: C7 1.369, C10 1.357
C12: C2 1.499, C13 1.518, H25 1.095, H26 1.094
C13: C12 1.518, C14 1.506, O15 1.210
C14: C13 1.506, H27 1.086, H28 1.089, H29 1.093
O15: C13 1.210

Double bonds: C1=C2, C5=C6, C13=O15
Aromatic bonds: C7:C8, C7:O11, C8:C9, C9:C10, C10:O11

SMILES: C=C(CO/C=C\c1ccco1)CC(C)=O

atom x y z
C1 -2.659 1.783 -0.155
C2 -1.938 0.490 0.126
O3 -2.505 -0.498 0.548
N4 -0.587 0.515 -0.105
C5 0.231 -0.586 0.143
C6 1.556 -0.582 -0.064
C7 2.395 -1.727 0.193
N8 3.676 -1.659 -0.024
N9 4.798 -1.582 -0.220
H10 -2.078 2.470 -0.768
H11 -3.598 1.556 -0.652
H12 -2.888 2.265 0.793
H13 -0.175 1.359 -0.458
H14 -0.308 -1.443 0.518
H15 2.047 0.309 -0.440
H16 2.036 -2.671 0.566

Bonds of each atom but hydrogen, with their lengths:
C1: C2 1.507, H10 1.089, H11 1.086, H12 1.088
C2: C1 1.507, O3 1.215, N4 1.371
O3: C2 1.215
N4: C2 1.371, C5 1.394, H13 1.003
C5: N4 1.394, C6 1.341, H14 1.080
C6: C5 1.341, C7 1.443, H15 1.085
C7: C6 1.443, N8 1.301, H16 1.077
N8: C7 1.301, N9 1.142
N9: N8 1.142

Double bonds: C2=O3, C5=C6, C7=N8, N8=N9

SMILES: CC(=O)N/C=C/C=[N+]=[N-]

atom x y z
O1 1.623 -1.301 -0.351
C2 1.865 -0.122 -0.448
O3 3.117 0.346 -0.634
C4 0.878 0.965 -0.384
C5 -0.422 0.728 -0.183
C6 -1.061 -0.615 -0.001
O7 -2.470 -0.498 0.109
O8 -2.717 0.240 1.336
H9 3.691 -0.430 -0.665
H10 1.246 1.972 -0.507
H11 -1.104 1.567 -0.144
H12 -0.913 -1.249 -0.874
H13 -0.650 -1.139 0.862
H14 -3.083 -0.464 1.884

Bonds of each atom but hydrogen, with their lengths:
O1: C2 1.207
C2: O1 1.207, O3 1.349, C4 1.470
O3: C2 1.349, H9 0.966
C4: C2 1.470, C5 1.337, H10 1.079
C5: C4 1.337, C6 1.498, H11 1.082
C6: C5 1.498, O7 1.418, H12 1.089, H13 1.090
O7: C6 1.418, O8 1.453
O8: O7 1.453, H14 0.964

Double bonds: O1=C2, C4=C5

SMILES: O=C(O)/C=C\COO

atom x y z
C1 -1.731 -2.038 0.491
O2 -0.916 -1.000 0.994
C3 -0.196 -0.372 -0.027
C4 -0.924 0.595 -0.987
C5 0.307 1.527 -0.874
C6 0.671 0.799 0.438
C7 2.110 0.535 0.756
F8 2.732 -0.062 -0.299
F9 2.762 1.709 0.981
H10 -1.126 -2.809 0.007
H11 -2.459 -1.655 -0.231
H12 -2.259 -2.472 1.334
H13 0.398 -1.102 -0.589
H14 -1.790 1.024 -0.484
H15 -1.205 0.232 -1.972
H16 0.129 2.595 -0.812
H17 1.040 1.323 -1.651
H18 0.198 1.274 1.297
H19 2.257 -0.104 1.626

Bonds of each atom but hydrogen, with their lengths:
C1: O2 1.412, H10 1.093, H11 1.095, H12 1.085
O2: C1 1.412, C3 1.398
C3: O2 1.398, C4 1.545, C6 1.529, H13 1.096
C4: C3 1.545, C5 1.548, H14 1.089, H15 1.087
C5: C4 1.548, C6 1.544, H16 1.085, H17 1.087
C6: C3 1.529, C5 1.544, C7 1.497, H18 1.090
C7: C6 1.497, F8 1.362, F9 1.362, H19 1.089
F8: C7 1.362
F9: C7 1.362

SMILES: CO[C@H]1CC[C@@H]1C(F)F

atom x y z
C1 1.790 -2.222 -1.370
C2 0.998 -1.352 -1.118
C3 0.049 -0.305 -0.770
C4 -1.366 -0.873 -0.585
O5 -1.995 -1.523 -1.369
N6 -1.807 -0.478 0.668
C7 -0.906 0.264 1.399
O8 -1.091 0.726 2.494
C9 0.358 0.400 0.562
C10 0.697 1.864 0.410
F11 -0.300 2.490 -0.272
F12 1.827 1.997 -0.326
H13 2.485 -2.989 -1.607
H14 -0.013 0.419 -1.584
H15 -2.729 -0.702 1.009
H16 1.176 -0.084 1.093
H17 0.829 2.369 1.363

Bonds of each atom but hydrogen, with their lengths:
C1: C2 1.203, H13 1.062
C2: C1 1.203, C3 1.455
C3: C2 1.455, C4 1.536, C9 1.538, H14 1.091
C4: C3 1.536, O5 1.197, N6 1.386
O5: C4 1.197
N6: C4 1.386, C7 1.377, H15 1.008
C7: N6 1.377, O8 1.203, C9 1.522
O8: C7 1.203
C9: C3 1.538, C7 1.522, C10 1.510, H16 1.089
C10: C9 1.510, F11 1.361, F12 1.355, H17 1.087
F11: C10 1.361
F12: C10 1.355

Double bonds: C4=O5, C7=O8
Triple bond: C1#C2

SMILES: C#C[C@H]1C(=O)NC(=O)[C@@H]1C(F)F

atom x y z
F1 -2.710 -0.891 -1.554
C2 -1.962 0.197 -1.897
F3 -1.243 -0.180 -2.994
C4 -1.072 0.599 -0.792
C5 -1.080 1.821 -0.179
N6 -0.127 1.843 0.806
C7 0.517 0.625 0.843
C8 1.548 0.181 1.670
C9 2.000 -1.111 1.474
C10 1.444 -1.940 0.483
C11 0.421 -1.494 -0.333
C12 -0.055 -0.189 -0.154
H13 -2.645 0.989 -2.202
H14 -1.699 2.680 -0.371
H15 0.066 2.623 1.404
H16 1.978 0.816 2.432
H17 2.800 -1.492 2.095
H18 1.825 -2.944 0.361
H19 -0.004 -2.134 -1.092

Bonds of each atom but hydrogen, with their lengths:
F1: C2 1.364
C2: F1 1.364, F3 1.365, C4 1.475, H13 1.089
F3: C2 1.365
C4: C2 1.475, C5 1.367, C12 1.436
C5: C4 1.367, N6 1.371, H14 1.076
N6: C5 1.371, C7 1.378, H15 1.002
C7: N6 1.378, C8 1.394, C12 1.408
C8: C7 1.394, C9 1.383, H16 1.081
C9: C8 1.383, C10 1.407, H17 1.082
C10: C9 1.407, C11 1.382, H18 1.081
C11: C10 1.382, C12 1.401, H19 1.080
C12: C4 1.436, C7 1.408, C11 1.401

Aromatic bonds: C4:C5, C4:C12, C5:N6, N6:C7, C7:C8, C7:C12, C8:C9, C9:C10, C10:C11, C11:C12

SMILES: FC(F)c1c[nH]c2ccccc12